## Bond lengths and angles, computed (isolated molecules, atoms numbered as in the SMILES, hydrogens last)

### CC(=O)CCCC[Si](C)(C)C

bond: length (Å)
C1-C2: 1.508
C2=O3: 1.211
C2-C4: 1.515
C4-C5: 1.519
C5-C6: 1.524
C6-C7: 1.529
C7-Si8: 1.875
Si8-C9: 1.871
Si8-C10: 1.869
Si8-C11: 1.869

angle: value (degrees)
C1-C2-O3: 121.7
C1-C2-C4: 116.2
O3-C2-C4: 122.2
C2-C4-C5: 114.0
C4-C5-C6: 113.0
C5-C6-C7: 112.7
C6-C7-Si8: 114.7
C7-Si8-C9: 109.4
C7-Si8-C10: 109.9
C7-Si8-C11: 109.3
C9-Si8-C10: 109.3
C9-Si8-C11: 109.3
C10-Si8-C11: 109.6

### OCc1csc(Br)n1

bond: length (Å)
O1-C2: 1.414
C2-C3: 1.496
C3:C4: 1.361
C4:S5: 1.717
S5:C6: 1.720
C6-Br7: 1.867
C6:N8: 1.291
N8:C3: 1.381

angle: value (degrees)
O1-C2-C3: 111.5
C2-C3-C4: 127.6
C2-C3-N8: 117.2
C4-C3-N8: 115.2
C3-C4-S5: 110.1
C4-S5-C6: 88.6
S5-C6-Br7: 120.3
S5-C6-N8: 116.2
Br7-C6-N8: 123.6
C6-N8-C3: 109.9

### OCC/C(=N/O)C1CCC1

bond: length (Å)
O1-C2: 1.413
C2-C3: 1.520
C3-C4: 1.502
C4=N5: 1.280
N5-O6: 1.408
C4-C7: 1.495
C7-C8: 1.551
C8-C9: 1.543
C9-C10: 1.545
C10-C7: 1.545

angle: value (degrees)
O1-C2-C3: 112.7
C2-C3-C4: 114.7
C3-C4-N5: 116.9
C3-C4-C7: 120.5
N5-C4-C7: 122.7
C4-N5-O6: 111.3
C4-C7-C8: 118.8
C4-C7-C10: 121.1
C8-C7-C10: 88.0
C7-C8-C9: 87.8
C8-C9-C10: 88.3
C9-C10-C7: 87.9

### C#Cc1ccc(P(C)C)[nH]1

bond: length (Å)
C1#C2: 1.208
C2-C3: 1.416
C3:C4: 1.384
C4:C5: 1.411
C5:C6: 1.386
C6-P7: 1.809
P7-C8: 1.837
P7-C9: 1.836
C6:N10: 1.371
N10:C3: 1.369

angle: value (degrees)
C1-C2-C3: 179.4
C2-C3-C4: 130.8
C2-C3-N10: 121.9
C4-C3-N10: 107.3
C3-C4-C5: 107.3
C4-C5-C6: 108.1
C5-C6-P7: 133.7
C5-C6-N10: 106.6
P7-C6-N10: 119.7
C6-P7-C8: 100.2
C6-P7-C9: 100.2
C8-P7-C9: 99.1
C6-N10-C3: 110.6